Calculated conformers (gas phase, atoms numbered as in the SMILES, hydrogens last, from a machine-learned potential, ±0.1 kcal/mol)

COC(Cl)(Cc1ccc(Cl)cc1)OC:

conformer	shape	relative energy (kcal/mol)
1	C1-O2-C3-Cl4 -72°; O2-C3-C5-C6 -71°; C3-C5-C6-C7 64°; O2-C3-O13-C14 179°	0.00
2	C1-O2-C3-Cl4 71°; O2-C3-C5-C6 68°; C3-C5-C6-C7 -69°; O2-C3-O13-C14 -180°	0.04
3	C1-O2-C3-Cl4 -64°; O2-C3-C5-C6 177°; C3-C5-C6-C7 -80°; O2-C3-O13-C14 50°	0.40
4	C1-O2-C3-Cl4 68°; O2-C3-C5-C6 172°; C3-C5-C6-C7 -91°; O2-C3-O13-C14 153°	1.66
5	C1-O2-C3-Cl4 180°; O2-C3-C5-C6 173°; C3-C5-C6-C7 -100°; O2-C3-O13-C14 -56°	2.35

CC(=O)Nc1cc(F)ccn1:

conformer	shape	relative energy (kcal/mol)
1	C1-C2-N4-C5 -178°; C2-N4-C5-C6 0°	0.00
2	C1-C2-N4-C5 -1°; C2-N4-C5-C6 -179°	4.12
3	C1-C2-N4-C5 -1°; C2-N4-C5-C6 0°	4.98

CS[C@]1(C)C[C@H](C(C)=O)[C@@H](NC(=O)c2cnnnc2)O1:

conformer	shape	relative energy (kcal/mol)
1	C1-S2-C3-C4 77°; C5-C6-C7-C8 -150°; C6-C10-N11-C12 -78°; C10-N11-C12-O13 6°; N11-C12-C14-C15 -19°	0.00
2	C1-S2-C3-C4 -63°; C5-C6-C7-C8 -148°; C6-C10-N11-C12 -79°; C10-N11-C12-O13 6°; N11-C12-C14-C15 -18°	0.25
3	C1-S2-C3-C4 -63°; C5-C6-C7-C8 -148°; C6-C10-N11-C12 -76°; C10-N11-C12-O13 3°; N11-C12-C14-C15 20°	0.29
4	C1-S2-C3-C4 -74°; C5-C6-C7-C8 52°; C6-C10-N11-C12 -73°; C10-N11-C12-O13 9°; N11-C12-C14-C15 -18°	1.46
5	C1-S2-C3-C4 -173°; C5-C6-C7-C8 162°; C6-C10-N11-C12 -74°; C10-N11-C12-O13 8°; N11-C12-C14-C15 10°	1.99

CS[C@]1(C)C[C@@H](C(C)=O)[C@H](NC(=O)c2cnnnc2)O1:

conformer	shape	relative energy (kcal/mol)
1	C1-S2-C3-C4 59°; C5-C6-C7-C8 -111°; C6-C10-N11-C12 61°; C10-N11-C12-O13 -1°; N11-C12-C14-C15 -158°	0.00
2	C1-S2-C3-C4 61°; C5-C6-C7-C8 -112°; C6-C10-N11-C12 62°; C10-N11-C12-O13 1°; N11-C12-C14-C15 -15°	0.26
3	C1-S2-C3-C4 -171°; C5-C6-C7-C8 -58°; C6-C10-N11-C12 -52°; C10-N11-C12-O13 8°; N11-C12-C14-C15 -20°	1.47
4	C1-S2-C3-C4 80°; C5-C6-C7-C8 90°; C6-C10-N11-C12 114°; C10-N11-C12-O13 -3°; N11-C12-C14-C15 160°	1.55
5	C1-S2-C3-C4 -79°; C5-C6-C7-C8 -71°; C6-C10-N11-C12 -55°; C10-N11-C12-O13 4°; N11-C12-C14-C15 -157°	2.43

CS[C@]1(C)C[C@@H](C(C)=O)[C@@H](NC(=O)c2cnnnc2)O1:

conformer	shape	relative energy (kcal/mol)
1	C1-S2-C3-C4 -75°; C5-C6-C7-C8 -84°; C6-C10-N11-C12 -154°; C10-N11-C12-O13 5°; N11-C12-C14-C15 170°; hydrogen bond N11-H···O9 1.97 Å	0.00
2	C1-S2-C3-C4 -73°; C5-C6-C7-C8 -96°; C6-C10-N11-C12 -152°; C10-N11-C12-O13 5°; N11-C12-C14-C15 171°; hydrogen bond N11-H···O9 2.00 Å	0.04
3	C1-S2-C3-C4 -64°; C5-C6-C7-C8 -123°; C6-C10-N11-C12 -70°; C10-N11-C12-O13 -5°; N11-C12-C14-C15 -160°	0.55
4	C1-S2-C3-C4 -65°; C5-C6-C7-C8 -125°; C6-C10-N11-C12 -72°; C10-N11-C12-O13 -10°; N11-C12-C14-C15 -36°	0.65
5	C1-S2-C3-C4 -64°; C5-C6-C7-C8 -19°; C6-C10-N11-C12 47°; C10-N11-C12-O13 1°; N11-C12-C14-C15 -25°	2.09

C#C[C@H]1CCN[C@H]2CC[C@H]2C1:

conformer	shape	relative energy (kcal/mol)
1	differs in other angles	0.00
2	differs in other angles	0.07
3	differs in other angles	2.08
4	differs in other angles	2.42
5	differs in other angles	5.15